Bond dissociation enthalpy by substituent, calculated (isolated molecules, 298.15 K, from a machine-learned potential, ±2 kJ/mol):

substituent: molecule, product, bond dissociation enthalpy (kJ/mol)
- 2-thienyl: Nc1ccc(C(O)Cc2cccs2)cc1, Nc1ccc([CH]O)cc1 + [CH2]c1cccs1, 260.2
- formyl: Nc1ccc(C(O)CC=O)cc1, Nc1ccc([CH]O)cc1 + [CH2]C=O, 292.8
- trimethylsilyl: C[Si](C)(C)CC(O)c1ccc(N)cc1, [CH2][Si](C)(C)C + Nc1ccc([CH]O)cc1, 310.3
- methyl: CCC(O)c1ccc(N)cc1, [CH2]C + Nc1ccc([CH]O)cc1, 315.1
- H: CC(O)c1ccc(N)cc1, [CH3] + Nc1ccc([CH]O)cc1, 317.9
- allyl: C=CCCC(O)c1ccc(N)cc1, [CH2]CC=C + Nc1ccc([CH]O)cc1, 320.0
- trifluoromethoxy: Nc1ccc(C(O)COC(F)(F)F)cc1, Nc1ccc([CH]O)cc1 + [CH2]OC(F)(F)F, 324.2